# Bond dissociation enthalpy by substituent (computed, isolated molecules, 298.15 K, machine-learned potential, ±0.5 kcal/mol)

{"substituent": "mercapto", "molecule": "O=[N+]([O-])c1ccccc1S", "product": "O=[N+]([O-])c1[c]cccc1S + [H]", "bond_dissociation_enthalpy_kcal_per_mol": 114.6}
{"substituent": "chloro", "molecule": "O=[N+]([O-])c1ccccc1Cl", "product": "O=[N+]([O-])c1[c]cccc1Cl + [H]", "bond_dissociation_enthalpy_kcal_per_mol": 115.4}
{"substituent": "acetoxy", "molecule": "CC(=O)Oc1ccccc1[N+](=O)[O-]", "product": "CC(=O)Oc1ccc[c]c1[N+](=O)[O-] + [H]", "bond_dissociation_enthalpy_kcal_per_mol": 115.1}
{"substituent": "nitro", "molecule": "O=[N+]([O-])c1ccccc1[N+](=O)[O-]", "product": "O=[N+]([O-])c1[c]cccc1[N+](=O)[O-] + [H]", "bond_dissociation_enthalpy_kcal_per_mol": 116.1}
{"substituent": "formyl", "molecule": "O=Cc1ccccc1[N+](=O)[O-]", "product": "O=Cc1ccc[c]c1[N+](=O)[O-] + [H]", "bond_dissociation_enthalpy_kcal_per_mol": 115.6}
{"substituent": "ethyl", "molecule": "CCc1ccccc1[N+](=O)[O-]", "product": "CCc1ccc[c]c1[N+](=O)[O-] + [H]", "bond_dissociation_enthalpy_kcal_per_mol": 115.1}
{"substituent": "hydroxy", "molecule": "O=[N+]([O-])c1ccccc1O", "product": "O=[N+]([O-])c1[c]cccc1O + [H]", "bond_dissociation_enthalpy_kcal_per_mol": 115.1}
{"substituent": "aminomethyl", "molecule": "NCc1ccccc1[N+](=O)[O-]", "product": "NCc1ccc[c]c1[N+](=O)[O-] + [H]", "bond_dissociation_enthalpy_kcal_per_mol": 115.1}
{"substituent": "methyl", "molecule": "Cc1ccccc1[N+](=O)[O-]", "product": "Cc1ccc[c]c1[N+](=O)[O-] + [H]", "bond_dissociation_enthalpy_kcal_per_mol": 115.1}
{"substituent": "amino", "molecule": "Nc1ccccc1[N+](=O)[O-]", "product": "Nc1ccc[c]c1[N+](=O)[O-] + [H]", "bond_dissociation_enthalpy_kcal_per_mol": 114.6}
{"substituent": "phenyl", "molecule": "O=[N+]([O-])c1ccccc1-c1ccccc1", "product": "O=[N+]([O-])c1[c]cccc1-c1ccccc1 + [H]", "bond_dissociation_enthalpy_kcal_per_mol": 115.3}
{"substituent": "benzyl", "molecule": "O=[N+]([O-])c1ccccc1Cc1ccccc1", "product": "O=[N+]([O-])c1[c]cccc1Cc1ccccc1 + [H]", "bond_dissociation_enthalpy_kcal_per_mol": 115.2}
{"substituent": "methylsulfonyl", "molecule": "CS(=O)(=O)c1ccccc1[N+](=O)[O-]", "product": "CS(=O)(=O)c1ccc[c]c1[N+](=O)[O-] + [H]", "bond_dissociation_enthalpy_kcal_per_mol": 115.6}
{"substituent": "carbamoyl", "molecule": "NC(=O)c1ccccc1[N+](=O)[O-]", "product": "NC(=O)c1ccc[c]c1[N+](=O)[O-] + [H]", "bond_dissociation_enthalpy_kcal_per_mol": 115.1}
{"substituent": "ethynyl", "molecule": "C#Cc1ccccc1[N+](=O)[O-]", "product": "C#Cc1ccc[c]c1[N+](=O)[O-] + [H]", "bond_dissociation_enthalpy_kcal_per_mol": 115.6}
{"substituent": "acetamido", "molecule": "CC(=O)Nc1ccccc1[N+](=O)[O-]", "product": "CC(=O)Nc1ccc[c]c1[N+](=O)[O-] + [H]", "bond_dissociation_enthalpy_kcal_per_mol": 114.5}
{"substituent": "tert-butyl", "molecule": "CC(C)(C)c1ccccc1[N+](=O)[O-]", "product": "CC(C)(C)c1ccc[c]c1[N+](=O)[O-] + [H]", "bond_dissociation_enthalpy_kcal_per_mol": 114.6}
{"substituent": "carboxy", "molecule": "O=C(O)c1ccccc1[N+](=O)[O-]", "product": "O=C(O)c1ccc[c]c1[N+](=O)[O-] + [H]", "bond_dissociation_enthalpy_kcal_per_mol": 115.8}
{"substituent": "hydroxymethyl", "molecule": "O=[N+]([O-])c1ccccc1CO", "product": "O=[N+]([O-])c1[c]cccc1CO + [H]", "bond_dissociation_enthalpy_kcal_per_mol": 115.2}
{"substituent": "methoxy", "molecule": "COc1ccccc1[N+](=O)[O-]", "product": "COc1ccc[c]c1[N+](=O)[O-] + [H]", "bond_dissociation_enthalpy_kcal_per_mol": 115.2}

{"substituent": "acetyl", "molecule": "CC(=O)CNC(=O)c1cccc(Cl)c1", "product": "CC(=O)CN[C]=O + Clc1c[c]ccc1", "bond_dissociation_enthalpy_kcal_per_mol": 101.8}
{"substituent": "phenyl", "molecule": "O=C(NCc1ccccc1)c1cccc(Cl)c1", "product": "O=[C]NCc1ccccc1 + Clc1c[c]ccc1", "bond_dissociation_enthalpy_kcal_per_mol": 101.1}
{"substituent": "isopropyl", "molecule": "CC(C)CNC(=O)c1cccc(Cl)c1", "product": "CC(C)CN[C]=O + Clc1c[c]ccc1", "bond_dissociation_enthalpy_kcal_per_mol": 100.9}
{"substituent": "chloro", "molecule": "O=C(NCCl)c1cccc(Cl)c1", "product": "O=[C]NCCl + Clc1c[c]ccc1", "bond_dissociation_enthalpy_kcal_per_mol": 101.6}
{"substituent": "formyl", "molecule": "O=CCNC(=O)c1cccc(Cl)c1", "product": "O=[C]NCC=O + Clc1c[c]ccc1", "bond_dissociation_enthalpy_kcal_per_mol": 101.8}
{"substituent": "methylthio", "molecule": "CSCNC(=O)c1cccc(Cl)c1", "product": "CSCN[C]=O + Clc1c[c]ccc1", "bond_dissociation_enthalpy_kcal_per_mol": 101.0}
{"substituent": "tert-butyl", "molecule": "CC(C)(C)CNC(=O)c1cccc(Cl)c1", "product": "CC(C)(C)CN[C]=O + Clc1c[c]ccc1", "bond_dissociation_enthalpy_kcal_per_mol": 100.9}
{"substituent": "cyano", "molecule": "N#CCNC(=O)c1cccc(Cl)c1", "product": "N#CCN[C]=O + Clc1c[c]ccc1", "bond_dissociation_enthalpy_kcal_per_mol": 102.0}
{"substituent": "carboxy", "molecule": "O=C(O)CNC(=O)c1cccc(Cl)c1", "product": "O=[C]NCC(=O)O + Clc1c[c]ccc1", "bond_dissociation_enthalpy_kcal_per_mol": 101.9}
{"substituent": "methoxy", "molecule": "COCNC(=O)c1cccc(Cl)c1", "product": "COCN[C]=O + Clc1c[c]ccc1", "bond_dissociation_enthalpy_kcal_per_mol": 100.5}
{"substituent": "hydroxy", "molecule": "O=C(NCO)c1cccc(Cl)c1", "product": "O=[C]NCO + Clc1c[c]ccc1", "bond_dissociation_enthalpy_kcal_per_mol": 102.3}
{"substituent": "cyclopropyl", "molecule": "O=C(NCC1CC1)c1cccc(Cl)c1", "product": "O=[C]NCC1CC1 + Clc1c[c]ccc1", "bond_dissociation_enthalpy_kcal_per_mol": 100.8}
{"substituent": "dimethylamino", "molecule": "CN(C)CNC(=O)c1cccc(Cl)c1", "product": "CN(C)CN[C]=O + Clc1c[c]ccc1", "bond_dissociation_enthalpy_kcal_per_mol": 100.4}
{"substituent": "carbamoyl", "molecule": "NC(=O)CNC(=O)c1cccc(Cl)c1", "product": "NC(=O)CN[C]=O + Clc1c[c]ccc1", "bond_dissociation_enthalpy_kcal_per_mol": 101.9}
{"substituent": "amino", "molecule": "NCNC(=O)c1cccc(Cl)c1", "product": "NCN[C]=O + Clc1c[c]ccc1", "bond_dissociation_enthalpy_kcal_per_mol": 100.9}
{"substituent": "acetamido", "molecule": "CC(=O)NCNC(=O)c1cccc(Cl)c1", "product": "CC(=O)NCN[C]=O + Clc1c[c]ccc1", "bond_dissociation_enthalpy_kcal_per_mol": 102.1}
{"substituent": "benzyl", "molecule": "O=C(NCCc1ccccc1)c1cccc(Cl)c1", "product": "O=[C]NCCc1ccccc1 + Clc1c[c]ccc1", "bond_dissociation_enthalpy_kcal_per_mol": 101.8}
{"substituent": "ethynyl", "molecule": "C#CCNC(=O)c1cccc(Cl)c1", "product": "C#CCN[C]=O + Clc1c[c]ccc1", "bond_dissociation_enthalpy_kcal_per_mol": 101.2}
{"substituent": "nitro", "molecule": "O=C(NC[N+](=O)[O-])c1cccc(Cl)c1", "product": "O=[C]NC[N+](=O)[O-] + Clc1c[c]ccc1", "bond_dissociation_enthalpy_kcal_per_mol": 103.3}
{"substituent": "vinyl", "molecule": "C=CCNC(=O)c1cccc(Cl)c1", "product": "C=CCN[C]=O + Clc1c[c]ccc1", "bond_dissociation_enthalpy_kcal_per_mol": 100.9}

{"substituent": "formyl", "molecule": "NC(=O)N1CCOC(C=O)C1", "product": "NC(=O)N1[CH]COC(C=O)C1 + [H]", "bond_dissociation_enthalpy_kcal_per_mol": 93.6}
{"substituent": "methyl", "molecule": "CC1CN(C(N)=O)CCO1", "product": "CC1CN(C(N)=O)[CH]CO1 + [H]", "bond_dissociation_enthalpy_kcal_per_mol": 92.5}
{"substituent": "ethyl", "molecule": "CCC1CN(C(N)=O)CCO1", "product": "CCC1CN(C(N)=O)[CH]CO1 + [H]", "bond_dissociation_enthalpy_kcal_per_mol": 93.3}
{"substituent": "hydroxymethyl", "molecule": "NC(=O)N1CCOC(CO)C1", "product": "NC(=O)N1[CH]COC(CO)C1 + [H]", "bond_dissociation_enthalpy_kcal_per_mol": 93.0}
{"substituent": "mercapto", "molecule": "NC(=O)N1CCOC(S)C1", "product": "NC(=O)N1[CH]COC(S)C1 + [H]", "bond_dissociation_enthalpy_kcal_per_mol": 93.6}
{"substituent": "methylthio", "molecule": "CSC1CN(C(N)=O)CCO1", "product": "CSC1CN(C(N)=O)[CH]CO1 + [H]", "bond_dissociation_enthalpy_kcal_per_mol": 94.4}
{"substituent": "fluoro", "molecule": "NC(=O)N1CCOC(F)C1", "product": "NC(=O)N1[CH]COC(F)C1 + [H]", "bond_dissociation_enthalpy_kcal_per_mol": 93.0}
{"substituent": "carbamoyl", "molecule": "NC(=O)C1CN(C(N)=O)CCO1", "product": "NC(=O)C1CN(C(N)=O)[CH]CO1 + [H]", "bond_dissociation_enthalpy_kcal_per_mol": 95.4}
{"substituent": "aminomethyl", "molecule": "NCC1CN(C(N)=O)CCO1", "product": "NCC1CN(C(N)=O)[CH]CO1 + [H]", "bond_dissociation_enthalpy_kcal_per_mol": 92.6}
{"substituent": "methylsulfonyl", "molecule": "CS(=O)(=O)C1CN(C(N)=O)CCO1", "product": "CS(=O)(=O)C1CN(C(N)=O)[CH]CO1 + [H]", "bond_dissociation_enthalpy_kcal_per_mol": 94.2}
{"substituent": "acetyl", "molecule": "CC(=O)C1CN(C(N)=O)CCO1", "product": "CC(=O)C1CN(C(N)=O)[CH]CO1 + [H]", "bond_dissociation_enthalpy_kcal_per_mol": 94.0}
{"substituent": "phenyl", "molecule": "NC(=O)N1CCOC(c2ccccc2)C1", "product": "NC(=O)N1[CH]COC(c2ccccc2)C1 + [H]", "bond_dissociation_enthalpy_kcal_per_mol": 94.3}
{"substituent": "trifluoromethyl", "molecule": "NC(=O)N1CCOC(C(F)(F)F)C1", "product": "NC(=O)N1[CH]COC(C(F)(F)F)C1 + [H]", "bond_dissociation_enthalpy_kcal_per_mol": 94.0}
{"substituent": "nitro", "molecule": "NC(=O)N1CCOC([N+](=O)[O-])C1", "product": "NC(=O)N1[CH]COC([N+](=O)[O-])C1 + [H]", "bond_dissociation_enthalpy_kcal_per_mol": 92.9}
{"substituent": "vinyl", "molecule": "C=CC1CN(C(N)=O)CCO1", "product": "C=CC1CN(C(N)=O)[CH]CO1 + [H]", "bond_dissociation_enthalpy_kcal_per_mol": 93.0}
{"substituent": "tert-butyl", "molecule": "CC(C)(C)C1CN(C(N)=O)CCO1", "product": "CC(C)(C)C1CN(C(N)=O)[CH]CO1 + [H]", "bond_dissociation_enthalpy_kcal_per_mol": 93.9}
{"substituent": "cyano", "molecule": "N#CC1CN(C(N)=O)CCO1", "product": "N#CC1CN(C(N)=O)[CH]CO1 + [H]", "bond_dissociation_enthalpy_kcal_per_mol": 93.1}
{"substituent": "methoxycarbonyl", "molecule": "COC(=O)C1CN(C(N)=O)CCO1", "product": "COC(=O)C1CN(C(N)=O)[CH]CO1 + [H]", "bond_dissociation_enthalpy_kcal_per_mol": 94.8}
{"substituent": "isopropyl", "molecule": "CC(C)C1CN(C(N)=O)CCO1", "product": "CC(C)C1CN(C(N)=O)[CH]CO1 + [H]", "bond_dissociation_enthalpy_kcal_per_mol": 92.4}
{"substituent": "amino", "molecule": "NC(=O)N1CCOC(N)C1", "product": "NC(=O)N1[CH]COC(N)C1 + [H]", "bond_dissociation_enthalpy_kcal_per_mol": 93.1}